**Electron affinities of radicals, computed (isolated molecules, 298.15 K, from a machine-learned potential, ±0.02 eV)**

radical: anion | electron affinity (eV)
- [CH2]C(=O)CCC=S: [CH2-]C(=O)CCC=S | 2.220
- [CH2]C(=O)CC(C)(C)S: [CH2-]C(=O)CC(C)(C)S | 2.104
- CC(=O)[CH]C(C)(C)S: CC(=O)[CH-]C(C)(C)S | 2.171
- CC(=O)CC(C)(C)[S]: CC(=O)CC(C)(C)[S-] | 2.428
- O=C=N[CH]C(=O)O: O=C=N[CH-]C(=O)O | 2.001
- [O]C(=O)CN=C=O: O=C=NCC(=O)[O-] | 4.137
- CSC1=C[N]C(O)=N1: CSc1c[n-]c(O)n1 | 2.268
- CSc1c[nH]c([O])n1: CSc1c[nH]c([O-])n1 | 2.095
- O=C[CH]C(=O)S: O=C[CH-]C(=O)S | 3.299
- O=CCC(=O)[S]: O=CCC(=O)[S-] | 3.305
- COc1cnc([S])cn1: COc1cnc([S-])cn1 | 2.585